**Electron affinities of radicals (calculated, gas phase, 298.15 K, ±2 kJ/mol)**

radical,anion,electron affinity (kJ/mol)
Nc1ccc(N2C=C[N]C=C2)cc1,Nc1ccc(N2C=C[N-]C=C2)cc1,75.3
N#CCN1C=C[N]C=C1,N#CCN1C=C[N-]C=C1,98.0
N#C[CH]N1C=CNC=C1,N#C[CH-]N1C=CNC=C1,102.2
O=C(O)[CH]N1C=CNC=C1,O=C(O)[CH-]N1C=CNC=C1,109.3
NC(=O)N1C=C[N]C=C1,NC(=O)N1C=C[N-]C=C1,117.1
O=C(O)CN1C=C[N]C=C1,O=C(O)CN1C=C[N-]C=C1,122.9
[NH]c1ccc(N2C=CNC=C2)cc1,[NH-]c1ccc(N2C=CNC=C2)cc1,141.7
[NH]C(=O)N1C=CNC=C1,[NH-]C(=O)N1C=CNC=C1,191.8
[O]C(=O)CN1C=CNC=C1,O=C([O-])CN1C=CNC=C1,224.8